Enthalpies of isomers, calculated (isolated molecules, 298.15 K)

C9H18OSi (±2 kJ/mol):

isomer	relative enthalpy (kJ/mol)
C[Si](C)(C)O/C=C\C1CCC1	0.0
C=C(C)CC(=O)C[Si](C)(C)C	2.1
C=CCCC(=O)C[Si](C)(C)C	11.8
C[Si](C)(C)CC(=O)CC1CC1	40.9
C=CCC[C@@H](C=O)[Si](C)(C)C	45.0
C=CC[C@@H](C=O)C[Si](C)(C)C	54.1
C=C[C@@H](C)O/C=C/[Si](C)(C)C	101.5
CC#C[C@@H](CO)C[Si](C)(C)C	128.2
C=CC/C=C/OC[Si](C)(C)C	139.0
C#CCC[C@@H](CO)[Si](C)(C)C	159.1
C[Si](C)(C)CO/C=C/C1CC1	164.8
C=C[C@@H]([SiH3])O/C=C/C(C)(C)C	249.5

C10H16N4O2 (±1.1 kJ/mol):

isomer	relative enthalpy (kJ/mol)
CO[C@H]1CN[C@@H](C(=O)Cc2c[nH]cn2)NC1	0.0
CO[C@H]1CN[C@H](C(=O)Cc2c[nH]cn2)NC1	4.1

C5H11NO (±0.7 kJ/mol):

isomer	relative enthalpy (kJ/mol)
CC(C)[C@@H]1N[C@@H]1O	0.0
CC(C)[C@@H]1N[C@H]1O	1.4

C7H13NO3 (±0.9 kJ/mol):

isomer	relative enthalpy (kJ/mol)
CC(=O)N[C@@H]1C[C@@H](CO)CO1	0.0
CC(=O)N[C@@H]1C[C@H](CO)CO1	3.7